## House of single atoms of O and Si, Si8O8, computed

Start (Å):
O (-3.27, -0.14, -0.07); Si (-1.71, -0.05, 0.07); O (-0.14, -0.01, 0.10); Si (1.32, 0.07, 0.03); O (2.99, -0.04, 0.02); Si (3.43, 1.17, -0.09); O (3.36, 2.71, -0.06); Si (3.32, 4.29, -0.13); O (2.34, 5.48, 0.06); Si (1.23, 6.55, -0.01); O (0.12, 7.65, -0.07); Si (-0.90, 6.81, -0.04); O (-2.07, 5.73, -0.07); Si (-3.16, 4.65, 0.04); O (-3.32, 3.05, 0.00); Si (-3.34, 1.56, 0.05)

Relaxed: Si8O8
Energy released: 2657 kJ/mol, ±2%

Relaxed positions (Å):
O (-2.12, 0.44, 1.62); Si (-1.24, -0.50, 0.60); O (-0.39, 0.61, -0.28); Si (-0.08, 1.88, -1.26); O (1.51, 2.16, -0.97); Si (3.09, 1.73, -0.77); O (3.61, 2.85, 0.30); Si (3.55, 4.35, 1.01); O (2.64, 5.20, -0.06); Si (1.72, 5.75, -1.30); O (0.23, 5.79, -0.62); Si (-1.24, 6.24, -0.04); O (-2.11, 4.88, -0.26); Si (-3.08, 3.64, -0.72); O (-2.94, 2.62, 0.56); Si (-2.95, 1.82, 2.00)

## Spring of single atoms of H, O and S, H6S9O9

Start (Å):
O 2.25 0.00 -0.01
S 1.73 1.29 0.31
S 0.65 2.06 0.59
O -0.84 2.11 0.93
H -2.16 -0.20 1.54
O -1.75 -1.57 1.72
O -0.44 -2.32 2.17
S 0.98 -1.97 2.40
S 1.91 -0.94 2.60
S 2.18 0.42 3.01
O 1.49 1.63 3.26
S 0.23 2.21 3.68
H -1.17 1.98 4.04
S -2.00 0.88 4.24
H -2.08 -0.53 4.47
S -1.31 -1.70 4.72
H -0.02 -2.26 4.96
O 1.15 -1.87 5.34
S 2.06 -0.64 5.73
O 2.07 0.76 5.87
O 1.30 1.91 6.15
H -0.25 2.15 6.58
O -1.45 1.66 6.89
H -2.20 0.39 7.16

Relaxed: HS3O, S2O2, SO3, S2O, H2S and 2 other small pieces
Energy released: 5341 kJ/mol, ±2%

Heated to 2200 K, 1.5 ps at each temperature: HS3O, HSO, SO2, S2O, H2S (hydrogen sulfide) and 3 other small pieces

## Stick-man of single atoms of Mg and O, Mg9O10

Start (Å):
O (2.30, 0.15, -0.07); Mg (1.11, 1.92, 0.03); O (-1.07, 1.91, -0.05); Mg (-2.18, -0.02, 0.04); O (-1.24, -1.86, -0.05); Mg (1.16, -1.97, -0.08); O (-0.03, -4.40, 0.13); Mg (-0.02, -6.68, -0.06); O (0.00, -8.93, -0.08); Mg (-5.28, -2.07, 0.01); O (-3.16, -2.99, 0.02); Mg (3.09, -3.19, -0.02); O (5.25, -2.15, -0.00); Mg (-3.78, -14.96, -0.02); O (-2.69, -13.21, -0.03); Mg (-1.65, -11.57, -0.05); O (1.70, -11.51, -0.00); Mg (2.65, -13.20, 0.07); O (3.68, -14.95, -0.08)

Relaxed: Mg9O10
Energy released: 716 kcal/mol, ±2%

Relaxed positions (Å):
O (0.60, -1.76, 0.18); Mg (-0.31, -0.17, 0.25); O (-1.99, 0.41, 0.28); Mg (-3.33, -0.85, 0.25); O (-2.54, -2.89, 0.19); Mg (-0.72, -3.18, 0.15); O (0.65, -4.51, 0.03); Mg (0.95, -6.31, -0.08); O (1.06, -8.08, -0.18); Mg (-4.36, -3.19, 0.19); O (-5.08, -1.55, 0.23); Mg (1.95, -3.08, 0.07); O (3.80, -3.37, -0.02); Mg (-1.04, -11.69, -0.30); O (0.77, -11.47, -0.30); Mg (1.70, -9.76, -0.26); O (3.17, -11.00, -0.31); Mg (2.26, -12.68, -0.32); O (2.32, -14.55, -0.33)

## Tree of single atoms of H, Na and O, Na4H4O4

Start (Å):
O (0.00, 0.08, -0.04); H (-0.02, 1.74, -0.02); Na (-0.01, 3.41, 0.05); O (0.03, 5.13, -0.02); H (-0.04, 6.90, 0.07); Na (-0.02, 8.74, -0.09); O (-3.63, 3.60, 0.01); H (-1.87, 3.08, -0.06); Na (1.82, 3.10, 0.02); O (3.72, 3.81, -0.07); H (-2.44, 6.88, 0.03); Na (2.48, 6.89, -0.12)

Relaxed: Na4H4O4
Energy released: 24.0 eV, ±2%

Heated to 2200 K, 1.5 ps at each temperature: Na4H2O3 and H2O